Computed isomers of C14H17NO (isolated molecules, 298.15 K, ±0.3 kcal/mol):

isomer: ΔH relative to the lowest isomer listed (kcal/mol)
C=CC[C@@H](C=C)N/C=C\Oc1ccccc1: 0.0
C=CC[C@@H](C=C)N/C=C/Oc1ccccc1: 2.9